Calculated acidities (isolated molecules, 298.15 K, ±0.5 kcal/mol)

CC#CC(C#N)CC

{"ion_formed": "CC#C[C-](C#N)CC", "atom": "C", "deprotonation_enthalpy_kcal_per_mol": 357.2}

CC#CCC(C#N)C(F)(F)F

{"ion_formed": "CC#CC[C-](C#N)C(F)(F)F", "atom": "C", "deprotonation_enthalpy_kcal_per_mol": 349.4}

CC#CCC(C#N)CC(=O)O

{"ion_formed": "CC#CCC(C#N)CC(=O)[O-]", "atom": "O", "deprotonation_enthalpy_kcal_per_mol": 332.6}
{"ion_formed": "CC#CCC(C#N)[CH-]C(=O)O", "atom": "C", "deprotonation_enthalpy_kcal_per_mol": 353.1}
{"ion_formed": "CC#CC[C-](C#N)CC(=O)O", "atom": "C", "deprotonation_enthalpy_kcal_per_mol": 366.0}

CC(=O)CC(C#N)Cc1ccccc1

{"ion_formed": "CC(=O)[CH-]C(C#N)Cc1ccccc1", "atom": "C", "deprotonation_enthalpy_kcal_per_mol": 350.1}
{"ion_formed": "[CH2-]C(=O)CC(C#N)Cc1ccccc1", "atom": "C", "deprotonation_enthalpy_kcal_per_mol": 353.1}
{"ion_formed": "CC(=O)C[C-](C#N)Cc1ccccc1", "atom": "C", "deprotonation_enthalpy_kcal_per_mol": 361.1}

CC(=O)CC(C#N)[N+](=O)[O-]

{"ion_formed": "CC(=O)C[C-](C#N)[N+](=O)[O-]", "atom": "C", "deprotonation_enthalpy_kcal_per_mol": 321.2}
{"ion_formed": "CC(=O)[CH-]C(C#N)[N+](=O)[O-]", "atom": "C", "deprotonation_enthalpy_kcal_per_mol": 336.6}
{"ion_formed": "[CH2-]C(=O)CC(C#N)[N+](=O)[O-]", "atom": "C", "deprotonation_enthalpy_kcal_per_mol": 347.3}

CC(=O)CCC(C#N)CO

{"ion_formed": "CC(=O)[CH-]CC(C#N)CO", "atom": "C", "deprotonation_enthalpy_kcal_per_mol": 343.1}
{"ion_formed": "[CH2-]C(=O)CCC(C#N)CO", "atom": "C", "deprotonation_enthalpy_kcal_per_mol": 348.3}
{"ion_formed": "CC(=O)CCC(C#N)C[O-]", "atom": "O", "deprotonation_enthalpy_kcal_per_mol": 356.1}
{"ion_formed": "CC(=O)CC[C-](C#N)CO", "atom": "C", "deprotonation_enthalpy_kcal_per_mol": 364.8}